## Deprotonation enthalpy by substituent, computed (isolated molecules, 298.15 K, from a machine-learned potential, ±0.5 kcal/mol)

substituent: molecule; product; deprotonation enthalpy (kcal/mol)
carboxy: C#CCNC(=O)C(N)C(=O)O; C#CC[N-]C(=O)C(N)C(=O)O; 336.9
methylsulfonyl: C#CCNC(=O)C(N)S(C)(=O)=O; C#CC[N-]C(=O)C(N)S(C)(=O)=O; 339.5
bromo: C#CCNC(=O)C(N)Br; C#CC[N-]C(=O)C(N)Br; 342.5
trifluoromethyl: C#CCNC(=O)C(N)C(F)(F)F; C#CC[N-]C(=O)C(N)C(F)(F)F; 342.6
chloro: C#CCNC(=O)C(N)Cl; C#CC[N-]C(=O)C(N)Cl; 343.5
hydroxymethyl: C#CCNC(=O)C(N)CO; C#CC[N-]C(=O)C(N)CO; 343.9
acetyl: C#CCNC(=O)C(N)C(C)=O; C#CC[N-]C(=O)C(N)C(C)=O; 344.9
mercapto: C#CCNC(=O)C(N)S; C#CC[N-]C(=O)C(N)S; 345.5
fluoro: C#CCNC(=O)C(N)F; C#CC[N-]C(=O)C(N)F; 346.6
methoxycarbonyl: C#CCNC(=O)C(N)C(=O)OC; C#CC[N-]C(=O)C(N)C(=O)OC; 347.2
phenyl: C#CCNC(=O)C(N)c1ccccc1; C#CC[N-]C(=O)C(N)c1ccccc1; 347.5
tert-butyl: C#CCNC(=O)C(N)C(C)(C)C; C#CC[N-]C(=O)C(N)C(C)(C)C; 349.3
vinyl: C#CCNC(=O)C(N)C=C; C#CC[N-]C(=O)C(N)C=C; 349.3
methoxy: C#CCNC(=O)C(N)OC; C#CC[N-]C(=O)C(N)OC; 349.9
benzyl: C#CCNC(=O)C(N)Cc1ccccc1; C#CC[N-]C(=O)C(N)Cc1ccccc1; 350.5
cyclopropyl: C#CCNC(=O)C(N)C1CC1; C#CC[N-]C(=O)C(N)C1CC1; 350.7
ethyl: C#CCNC(=O)C(N)CC; C#CC[N-]C(=O)C(N)CC; 350.9
dimethylamino: C#CCNC(=O)C(N)N(C)C; C#CC[N-]C(=O)C(N)N(C)C; 351.1
methyl: C#CCNC(=O)C(C)N; C#CC[N-]C(=O)C(C)N; 351.8
H: C#CCNC(=O)CN; C#CC[N-]C(=O)CN; 352.1